## Computed bond lengths and angles of COC/C=C/C=C/C=C\OC(F)(F)F (gas phase, atoms numbered as in the SMILES, hydrogens last)

| bond | length (Å) |
| --- | --- |
| C1-O2 | 1.411 |
| O2-C3 | 1.416 |
| C3-C4 | 1.496 |
| C4=C5 | 1.341 |
| C5-C6 | 1.447 |
| C6=C7 | 1.347 |
| C7-C8 | 1.445 |
| C8=C9 | 1.334 |
| C9-O10 | 1.387 |
| O10-C11 | 1.346 |
| C11-F12 | 1.317 |
| C11-F13 | 1.334 |
| C11-F14 | 1.334 |

| angle | value (degrees) |
| --- | --- |
| C1-O2-C3 | 112.2 |
| O2-C3-C4 | 112.6 |
| C3-C4-C5 | 123.8 |
| C4-C5-C6 | 123.9 |
| C5-C6-C7 | 123.5 |
| C6-C7-C8 | 123.0 |
| C7-C8-C9 | 124.8 |
| C8-C9-O10 | 119.6 |
| C9-O10-C11 | 115.7 |
| O10-C11-F12 | 108.0 |
| O10-C11-F13 | 112.2 |
| O10-C11-F14 | 112.2 |
| F12-C11-F13 | 108.7 |
| F12-C11-F14 | 108.7 |